Calculated reaction enthalpies from bond strengths (gas phase, 298.15 K, bond dissociation enthalpies in kJ/mol, from a machine-learned potential, ±2 kJ/mol)

CC(CO)c1ccc([N+](=O)[O-])cc1 + ClCl -> O=[N+]([O-])c1ccc(C(Cl)CO)cc1 + CCl; broken C-C in CC(CO)c1ccc([N+](=O)[O-])cc1 327.3, Cl-Cl in ClCl 242.0; formed C-Cl in O=[N+]([O-])c1ccc(C(Cl)CO)cc1 307.0, C-Cl in CCl 349.7; ΔH 569.3 - 656.7 = -87.4 kJ/mol

CC(CO)c1ccco1 + OO -> Oc1ccco1 + CC(O)CO; broken C-C in CC(CO)c1ccco1 468.9, O-O in OO 209.5; formed C-O in Oc1ccco1 493.6, C-O in CC(O)CO 407.5; ΔH 678.4 - 901.1 = -222.7 kJ/mol